Bonds broken and formed (calculated, isolated molecules, 298.15 K, bond dissociation enthalpies in kcal/mol, ±0.6 kcal/mol)

CC(=O)NC=C(C(F)F)C1CC1 + chlorine, ClCl → CC(=O)NC=C(Cl)C1CC1 + FC(F)Cl; broken C-C in CC(=O)NC=C(C(F)F)C1CC1 104.0, Cl-Cl in chlorine, ClCl 57.8; formed C-Cl in CC(=O)NC=C(Cl)C1CC1 95.6, C-Cl in FC(F)Cl 86.2; ΔH 161.8 - 181.8 = -20.0 kcal/mol

CC(=O)NC=C(CF)C1CC1 + hydrogen bromide, Br → CC(=O)Br + NC=C(CF)C1CC1; broken C-N in CC(=O)NC=C(CF)C1CC1 81.2, Br-H in hydrogen bromide, Br 87.2; formed C-Br in CC(=O)Br 69.3, N-H in NC=C(CF)C1CC1 87.0; ΔH 168.4 - 156.3 = 12.1 kcal/mol

CC(=O)OC(=CCC(=O)O)C1CC1 + methane, C → CC=C(OC(C)=O)C1CC1 + acetic acid, CC(=O)O; broken C-C in CC(=O)OC(=CCC(=O)O)C1CC1 100.6, C-H in methane, C 104.7; formed C-C in CC=C(OC(C)=O)C1CC1 104.7, C-H in acetic acid, CC(=O)O 98.6; ΔH 205.3 - 203.3 = 2.0 kcal/mol